Conformers, computed (isolated molecules, atoms numbered as in the SMILES, hydrogens last, machine-learned potential, ±0.1 kcal/mol)

CC#CCC(=O)SCC=O:

conformer	shape	energy above the lowest (kcal/mol)
1	C3-C4-C5-O6 -101°; C4-C5-S7-C8 -177°; C5-S7-C8-C9 84°; S7-C8-C9-O10 126°	0.00
2	C3-C4-C5-O6 -89°; C4-C5-S7-C8 -177°; C5-S7-C8-C9 -85°; S7-C8-C9-O10 -125°	0.16
3	C3-C4-C5-O6 -30°; C4-C5-S7-C8 176°; C5-S7-C8-C9 86°; S7-C8-C9-O10 126°	0.25
4	C3-C4-C5-O6 -96°; C4-C5-S7-C8 -177°; C5-S7-C8-C9 63°; S7-C8-C9-O10 -174°	0.53
5	C3-C4-C5-O6 2°; C4-C5-S7-C8 179°; C5-S7-C8-C9 62°; S7-C8-C9-O10 -169°	0.77

CC#CCC(=O)SCCC(C)=O:

conformer	shape	energy above the lowest (kcal/mol)
1	C3-C4-C5-O6 -93°; C4-C5-S7-C8 -170°; C5-S7-C8-C9 73°; S7-C8-C9-C10 62°; C8-C9-C10-C11 -134°	0.00
2	C3-C4-C5-O6 -19°; C4-C5-S7-C8 176°; C5-S7-C8-C9 81°; S7-C8-C9-C10 69°; C8-C9-C10-C11 -167°	0.04
3	C3-C4-C5-O6 -96°; C4-C5-S7-C8 -178°; C5-S7-C8-C9 76°; S7-C8-C9-C10 178°; C8-C9-C10-C11 175°	0.19
4	C3-C4-C5-O6 -58°; C4-C5-S7-C8 179°; C5-S7-C8-C9 76°; S7-C8-C9-C10 176°; C8-C9-C10-C11 170°	0.34
5	C3-C4-C5-O6 -5°; C4-C5-S7-C8 179°; C5-S7-C8-C9 76°; S7-C8-C9-C10 177°; C8-C9-C10-C11 175°	0.45

CC#CCC(=O)SCCOC:

conformer	shape	energy above the lowest (kcal/mol)
1	C3-C4-C5-O6 -97°; C4-C5-S7-C8 -177°; C5-S7-C8-C9 81°; S7-C8-C9-O10 177°; C8-C9-O10-C11 176°	0.00
2	C3-C4-C5-O6 -85°; C4-C5-S7-C8 -178°; C5-S7-C8-C9 -85°; S7-C8-C9-O10 -67°; C8-C9-O10-C11 175°	0.09
3	C3-C4-C5-O6 -7°; C4-C5-S7-C8 178°; C5-S7-C8-C9 82°; S7-C8-C9-O10 176°; C8-C9-O10-C11 176°	0.21
4	C3-C4-C5-O6 5°; C4-C5-S7-C8 -179°; C5-S7-C8-C9 -83°; S7-C8-C9-O10 -177°; C8-C9-O10-C11 -177°	0.22
5	C3-C4-C5-O6 96°; C4-C5-S7-C8 176°; C5-S7-C8-C9 -81°; S7-C8-C9-O10 179°; C8-C9-O10-C11 -80°	0.41

CC#CCC(=O)SCNC(C)=O:

conformer	shape	energy above the lowest (kcal/mol)
1	C3-C4-C5-O6 -82°; C4-C5-S7-C8 -178°; C5-S7-C8-N9 68°; S7-C8-N9-C10 86°; C8-N9-C10-C11 -173°	0.00
2	C3-C4-C5-O6 -103°; C4-C5-S7-C8 -180°; C5-S7-C8-N9 68°; S7-C8-N9-C10 86°; C8-N9-C10-C11 -175°	0.01
3	C3-C4-C5-O6 8°; C4-C5-S7-C8 -176°; C5-S7-C8-N9 -69°; S7-C8-N9-C10 -87°; C8-N9-C10-C11 175°	0.12
4	C3-C4-C5-O6 -84°; C4-C5-S7-C8 -175°; C5-S7-C8-N9 -68°; S7-C8-N9-C10 -86°; C8-N9-C10-C11 176°	0.18
5	C3-C4-C5-O6 103°; C4-C5-S7-C8 177°; C5-S7-C8-N9 69°; S7-C8-N9-C10 83°; C8-N9-C10-C11 -173°	0.25

CC#CCC(=O)SC[N+](=O)[O-]:

conformer	shape	energy above the lowest (kcal/mol)
1	C3-C4-C5-O6 -168°; C4-C5-S7-C8 175°; C5-S7-C8-N9 -85°; S7-C8-N9-O10 -162°	0.00
2	C3-C4-C5-O6 166°; C4-C5-S7-C8 -174°; C5-S7-C8-N9 80°; S7-C8-N9-O10 171°	0.03
3	C3-C4-C5-O6 -168°; C4-C5-S7-C8 175°; C5-S7-C8-N9 -78°; S7-C8-N9-O10 5°	0.05
4	C3-C4-C5-O6 -19°; C4-C5-S7-C8 172°; C5-S7-C8-N9 -85°; S7-C8-N9-O10 21°	1.58

CC#CCC(=O)SCc1ccc(C)cc1:

conformer	shape	energy above the lowest (kcal/mol)
1	C3-C4-C5-O6 -99°; C4-C5-S7-C8 -175°; C5-S7-C8-C9 86°; S7-C8-C9-C10 82°	0.00
2	C3-C4-C5-O6 -99°; C4-C5-S7-C8 -179°; C5-S7-C8-C9 -88°; S7-C8-C9-C10 -85°	0.17
3	C3-C4-C5-O6 -97°; C4-C5-S7-C8 -178°; C5-S7-C8-C9 -179°; S7-C8-C9-C10 -84°	0.81
4	C3-C4-C5-O6 -55°; C4-C5-S7-C8 178°; C5-S7-C8-C9 -177°; S7-C8-C9-C10 -90°	0.96
5	C3-C4-C5-O6 0°; C4-C5-S7-C8 -180°; C5-S7-C8-C9 -180°; S7-C8-C9-C10 -90°	0.97